Computed vibrations (isolated molecules, harmonic)

c1ccc(Cc2cccnc2[C@H]2CO2)cc1, C14H13NO

Vibrational wavenumbers, cm⁻¹: 21, 41, 55, 73, 113, 167, 196, 234, 285, 331, 360, 410, 440, 467, 500, 510, 580, 614, 627, 634, 710, 716, 758, 796, 804, 842, 847, 861, 879, 916, 925, 952, 964, 989, 996, 1005, 1018, 1019, 1050, 1083, 1088, 1100, 1123, 1153, 1170, 1172, 1180, 1201, 1210, 1227, 1256, 1269, 1292, 1299, 1326, 1347, 1372, 1423, 1482, 1484, 1490, 1499, 1533, 1535, 1618, 1632, 1635, 1652, 3046, 3108, 3124, 3135, 3168, 3173, 3176, 3179, 3186, 3195, 3207, 3209, 3223
Zero-point energy: 620 kJ/mol
Entropy at 298.15 K (vibrations below 60 cm^-1 counted as 60): 479.3 J/(mol K)
Rotational constants (GHz): 0.859, 0.417, 0.327

CNC1(NS(=O)(=O)[C@H]2CCCNC2)CC1, C9H19N3O2S

Vibrational wavenumbers, cm⁻¹: 36, 49, 59, 90, 129, 150, 176, 186, 221, 243, 267, 286, 293, 325, 349, 380, 425, 437, 449, 466, 521, 527, 555, 608, 640, 762, 766, 787, 800, 816, 852, 875, 887, 913, 934, 952, 961, 980, 987, 1020, 1021, 1050, 1055, 1087, 1112, 1114, 1139, 1155, 1166, 1173, 1186, 1191, 1202, 1237, 1268, 1286, 1310, 1320, 1346, 1352, 1364, 1368, 1383, 1387, 1397, 1426, 1454, 1458, 1484, 1492, 1492, 1497, 1500, 1505, 1511, 1515, 1536, 2990, 3022, 3026, 3029, 3035, 3045, 3078, 3081, 3096, 3108, 3118, 3129, 3155, 3171, 3251, 3268, 3513, 3532, 3546
Zero-point energy: 777 kJ/mol
Entropy at 298.15 K (vibrations below 60 cm^-1 counted as 60): 514.7 J/(mol K)
Rotational constants (GHz): 1.007, 0.356, 0.313

CC(=O)c1ccc2nncnc2c1SCOC(=O)c1c[nH]c(N)c1, C15H13N5O3S

Vibrational wavenumbers, cm⁻¹: 12, 25, 38, 46, 57, 73, 74, 89, 102, 116, 140, 154, 167, 171, 196, 220, 242, 296, 301, 330, 346, 383, 387, 392, 411, 440, 452, 519, 526, 554, 559, 578, 604, 620, 628, 652, 666, 700, 702, 718, 730, 764, 782, 792, 812, 821, 842, 858, 867, 921, 944, 966, 977, 990, 991, 994, 1016, 1026, 1038, 1046, 1115, 1126, 1129, 1146, 1180, 1190, 1219, 1242, 1280, 1285, 1304, 1316, 1341, 1380, 1389, 1391, 1426, 1440, 1457, 1465, 1465, 1479, 1484, 1488, 1554, 1560, 1592, 1628, 1644, 1668, 1761, 1771, 3040, 3103, 3121, 3162, 3182, 3193, 3206, 3214, 3265, 3280, 3526, 3618, 3672
Zero-point energy: 714 kJ/mol
Entropy at 298.15 K (vibrations below 60 cm^-1 counted as 60): 650.4 J/(mol K)
Rotational constants (GHz): 0.351, 0.156, 0.142